Tautomers (computed, isolated molecules, 298.15 K, from a machine-learned potential, ±0.02 eV)

tautomer A	tautomer B	ΔH (A to B) (eV)	ΔG (A to B) (eV)	B at equilibrium (%)
O=CC1C=CC2=CC=CC21	OC=C1C=CC2=CC=CC12	0.209	0.217	<1
O=CC1C=CC2=CC=CC21	O=CC1=CC=C2CC=CC12	-0.096	-0.092	97
O=CC1C=CC2=CC=CC21	O=CC1C=CC2=C1C=CC2	-0.153	-0.171	>99
O=CC1C=CC2=CC=CC21	OC=C1C=CC2=C1C=CC2	-0.124	-0.122	>99
C=Cc1c[nH]c(C(F)(F)F)n1	C=Cc1cnc(C(F)(F)F)[nH]1	0.015	0.009	42
C=Cc1c[nH]c(C(F)(F)F)n1	CC=C1C=NC(C(F)(F)F)=N1	0.485	0.472	<1